**Effects of one substituent, computed (gas phase, 298.15 K, ±0.02 eV)**

**Bond dissociation enthalpy**

{"substituent": "carbamoyl", "molecule": "NC(=O)CCc1cccc(Br)c1", "product": "NC(=O)CCc1cc[c]c(Br)c1 + [H]", "bond_dissociation_enthalpy_ev": 4.952}
{"substituent": "acetyl", "molecule": "CC(=O)CCc1cccc(Br)c1", "product": "CC(=O)CCc1cc[c]c(Br)c1 + [H]", "bond_dissociation_enthalpy_ev": 4.952}
{"substituent": "methoxy", "molecule": "COCCc1cccc(Br)c1", "product": "COCCc1cc[c]c(Br)c1 + [H]", "bond_dissociation_enthalpy_ev": 4.953}
{"substituent": "formyl", "molecule": "O=CCCc1cccc(Br)c1", "product": "O=CCCc1cc[c]c(Br)c1 + [H]", "bond_dissociation_enthalpy_ev": 4.953}
{"substituent": "phenyl", "molecule": "Brc1cccc(CCc2ccccc2)c1", "product": "Brc1[c]ccc(CCc2ccccc2)c1 + [H]", "bond_dissociation_enthalpy_ev": 4.954}
{"substituent": "hydroxymethyl", "molecule": "OCCCc1cccc(Br)c1", "product": "OCCCc1cc[c]c(Br)c1 + [H]", "bond_dissociation_enthalpy_ev": 4.954}
{"substituent": "carboxy", "molecule": "O=C(O)CCc1cccc(Br)c1", "product": "O=C(O)CCc1cc[c]c(Br)c1 + [H]", "bond_dissociation_enthalpy_ev": 4.954}
{"substituent": "amino", "molecule": "NCCc1cccc(Br)c1", "product": "NCCc1cc[c]c(Br)c1 + [H]", "bond_dissociation_enthalpy_ev": 4.955}
{"substituent": "cyclopropyl", "molecule": "Brc1cccc(CCC2CC2)c1", "product": "Brc1[c]ccc(CCC2CC2)c1 + [H]", "bond_dissociation_enthalpy_ev": 4.955}
{"substituent": "tert-butyl", "molecule": "CC(C)(C)CCc1cccc(Br)c1", "product": "CC(C)(C)CCc1cc[c]c(Br)c1 + [H]", "bond_dissociation_enthalpy_ev": 4.956}
{"substituent": "dimethylamino", "molecule": "CN(C)CCc1cccc(Br)c1", "product": "CN(C)CCc1cc[c]c(Br)c1 + [H]", "bond_dissociation_enthalpy_ev": 4.956}
{"substituent": "isopropyl", "molecule": "CC(C)CCc1cccc(Br)c1", "product": "CC(C)CCc1cc[c]c(Br)c1 + [H]", "bond_dissociation_enthalpy_ev": 4.957}
{"substituent": "H", "molecule": "CCc1cccc(Br)c1", "product": "CCc1cc[c]c(Br)c1 + [H]", "bond_dissociation_enthalpy_ev": 4.957}
{"substituent": "acetoxy", "molecule": "CC(=O)OCCc1cccc(Br)c1", "product": "CC(=O)OCCc1cc[c]c(Br)c1 + [H]", "bond_dissociation_enthalpy_ev": 4.957}
{"substituent": "mercapto", "molecule": "SCCc1cccc(Br)c1", "product": "SCCc1cc[c]c(Br)c1 + [H]", "bond_dissociation_enthalpy_ev": 4.958}
{"substituent": "acetamido", "molecule": "CC(=O)NCCc1cccc(Br)c1", "product": "CC(=O)NCCc1cc[c]c(Br)c1 + [H]", "bond_dissociation_enthalpy_ev": 4.958}
{"substituent": "hydroxy", "molecule": "OCCc1cccc(Br)c1", "product": "OCCc1cc[c]c(Br)c1 + [H]", "bond_dissociation_enthalpy_ev": 4.960}
{"substituent": "bromo", "molecule": "BrCCc1cccc(Br)c1", "product": "BrCCc1cc[c]c(Br)c1 + [H]", "bond_dissociation_enthalpy_ev": 4.961}
{"substituent": "methylsulfonyl", "molecule": "CS(=O)(=O)CCc1cccc(Br)c1", "product": "CS(=O)(=O)CCc1cc[c]c(Br)c1 + [H]", "bond_dissociation_enthalpy_ev": 4.962}
{"substituent": "trifluoromethyl", "molecule": "FC(F)(F)CCc1cccc(Br)c1", "product": "FC(F)(F)CCc1cc[c]c(Br)c1 + [H]", "bond_dissociation_enthalpy_ev": 4.963}

**Proton affinity**

{"substituent": "nitro", "molecule": "COc1cncc([N+](=O)[O-])c1", "product": "COc1c[nH+]cc([N+](=O)[O-])c1", "proton_affinity_ev": 9.219}
{"substituent": "cyano", "molecule": "COc1cncc(C#N)c1", "product": "COc1c[nH+]cc(C#N)c1", "proton_affinity_ev": 9.241}
{"substituent": "methylsulfonyl", "molecule": "COc1cncc(S(C)(=O)=O)c1", "product": "COc1c[nH+]cc(S(C)(=O)=O)c1", "proton_affinity_ev": 9.436}
{"substituent": "fluoro", "molecule": "COc1cncc(F)c1", "product": "COc1c[nH+]cc(F)c1", "proton_affinity_ev": 9.530}
{"substituent": "chloro", "molecule": "COc1cncc(Cl)c1", "product": "COc1c[nH+]cc(Cl)c1", "proton_affinity_ev": 9.558}
{"substituent": "carboxy", "molecule": "COc1cncc(C(=O)O)c1", "product": "COc1c[nH+]cc(C(=O)O)c1", "proton_affinity_ev": 9.594}
{"substituent": "ethynyl", "molecule": "C#Cc1cncc(OC)c1", "product": "C#Cc1c[nH+]cc(OC)c1", "proton_affinity_ev": 9.703}
{"substituent": "mercapto", "molecule": "COc1cncc(S)c1", "product": "COc1c[nH+]cc(S)c1", "proton_affinity_ev": 9.728}
{"substituent": "hydroxy", "molecule": "COc1cncc(O)c1", "product": "COc1c[nH+]cc(O)c1", "proton_affinity_ev": 9.772}
{"substituent": "vinyl", "molecule": "C=Cc1cncc(OC)c1", "product": "C=Cc1c[nH+]cc(OC)c1", "proton_affinity_ev": 9.855}
{"substituent": "methoxy", "molecule": "COc1cncc(OC)c1", "product": "COc1c[nH+]cc(OC)c1", "proton_affinity_ev": 9.908}
{"substituent": "acetamido", "molecule": "COc1cncc(NC(C)=O)c1", "product": "COc1c[nH+]cc(NC(C)=O)c1", "proton_affinity_ev": 9.921}
{"substituent": "hydroxymethyl", "molecule": "COc1cncc(CO)c1", "product": "COc1c[nH+]cc(CO)c1", "proton_affinity_ev": 9.934}
{"substituent": "ethyl", "molecule": "CCc1cncc(OC)c1", "product": "CCc1c[nH+]cc(OC)c1", "proton_affinity_ev": 9.947}
{"substituent": "phenyl", "molecule": "COc1cncc(-c2ccccc2)c1", "product": "COc1c[nH+]cc(-c2ccccc2)c1", "proton_affinity_ev": 9.948}
{"substituent": "cyclopropyl", "molecule": "COc1cncc(C2CC2)c1", "product": "COc1c[nH+]cc(C2CC2)c1", "proton_affinity_ev": 9.988}
{"substituent": "aminomethyl", "molecule": "COc1cncc(CN)c1", "product": "COc1c[nH+]cc(CN)c1", "proton_affinity_ev": 10.008}
{"substituent": "amino", "molecule": "COc1cncc(N)c1", "product": "COc1c[nH+]cc(N)c1", "proton_affinity_ev": 10.017}
{"substituent": "tert-butyl", "molecule": "COc1cncc(C(C)(C)C)c1", "product": "COc1c[nH+]cc(C(C)(C)C)c1", "proton_affinity_ev": 10.025}
{"substituent": "dimethylamino", "molecule": "COc1cncc(N(C)C)c1", "product": "COc1c[nH+]cc(N(C)C)c1", "proton_affinity_ev": 10.212}

{"substituent": "H", "molecule": "CC(=O)CC=O", "product": "CC(=[OH+])CC=O", "proton_affinity_ev": 8.322}
{"substituent": "cyanomethyl", "molecule": "CC(=O)CC(=O)CC#N", "product": "CC(=[OH+])CC(=O)CC#N", "proton_affinity_ev": 8.550}
{"substituent": "carboxy", "molecule": "CC(=O)CC(=O)C(=O)O", "product": "CC(=[OH+])CC(=O)C(=O)O", "proton_affinity_ev": 8.561}
{"substituent": "chloromethyl", "molecule": "CC(=O)CC(=O)CCl", "product": "CC(=[OH+])CC(=O)CCl", "proton_affinity_ev": 8.755}
{"substituent": "mercapto", "molecule": "CC(=O)CC(=O)S", "product": "CC(=[OH+])CC(=O)S", "proton_affinity_ev": 8.848}
{"substituent": "carboxymethyl", "molecule": "CC(=O)CC(=O)CC(=O)O", "product": "CC(=[OH+])CC(=O)CC(=O)O", "proton_affinity_ev": 8.938}
{"substituent": "methyl", "molecule": "CC(=O)CC(C)=O", "product": "CC(=O)CC(C)=[OH+]", "proton_affinity_ev": 8.991}
{"substituent": "allyl", "molecule": "C=CCC(=O)CC(C)=O", "product": "C=CCC(=O)CC(C)=[OH+]", "proton_affinity_ev": 9.051}
{"substituent": "methoxy", "molecule": "COC(=O)CC(C)=O", "product": "COC(=O)CC(C)=[OH+]", "proton_affinity_ev": 9.076}